Conformers (computed, isolated molecules, atoms numbered as in the SMILES, hydrogens last, ±0.1 kcal/mol)

CC(=O)[C@H]1COC(=O)[C@H]1CO

conformer: shape | energy above the lowest (kcal/mol)
- 1: C1-C2-C4-C5 154°; C7-C9-C10-O11 -171°; C9-C10-O11-H21 -163° | 0.00
- 2: C1-C2-C4-C5 -19°; C7-C9-C10-O11 -179°; C9-C10-O11-H21 -74°; hydrogen bond O11-H···O3 2.09 Å | 0.09
- 3: C1-C2-C4-C5 -41°; C7-C9-C10-O11 -65°; C9-C10-O11-H21 58°; hydrogen bond O11-H···O8 2.13 Å | 0.12
- 4: C1-C2-C4-C5 17°; C7-C9-C10-O11 69°; C9-C10-O11-H21 -178° | 0.63
- 5: C1-C2-C4-C5 114°; C7-C9-C10-O11 170°; C9-C10-O11-H21 179° | 0.91

CC(=O)[C@H]1COC(=O)[C@@H]1CO

- 1: C1-C2-C4-C5 71°; C7-C9-C10-O11 -56°; C9-C10-O11-H21 76° | 0.00
- 2: C1-C2-C4-C5 137°; C7-C9-C10-O11 -57°; C9-C10-O11-H21 76° | 0.06
- 3: C1-C2-C4-C5 -176°; C7-C9-C10-O11 66°; C9-C10-O11-H21 -55°; hydrogen bond O11-H···O8 2.06 Å | 0.62
- 4: C1-C2-C4-C5 67°; C7-C9-C10-O11 63°; C9-C10-O11-H21 -54°; hydrogen bond O11-H···O8 2.10 Å | 0.82
- 5: C1-C2-C4-C5 127°; C7-C9-C10-O11 -177°; C9-C10-O11-H21 -172° | 1.12

CNC(=O)OCS(C)(=O)=O

- 1: C1-N2-C3-O4 1°; N2-C3-O5-C6 -180°; C3-O5-C6-S7 -97°; O5-C6-S7-C8 69° | 0.00
- 2: C1-N2-C3-O4 -8°; N2-C3-O5-C6 -175°; C3-O5-C6-S7 77°; O5-C6-S7-C8 -103° | 0.08
- 3: C1-N2-C3-O4 178°; N2-C3-O5-C6 179°; C3-O5-C6-S7 -95°; O5-C6-S7-C8 73° | 1.13
- 4: C1-N2-C3-O4 7°; N2-C3-O5-C6 171°; C3-O5-C6-S7 -103°; O5-C6-S7-C8 -64° | 1.14
- 5: C1-N2-C3-O4 -170°; N2-C3-O5-C6 -175°; C3-O5-C6-S7 79°; O5-C6-S7-C8 -101° | 1.17

N#Cc1ccc(C[C@](N)(O)C(F)F)cc1

- 1: C5-C6-C7-C8 82°; C6-C7-C8-N9 56°; C7-C8-N9-H20 174°; C7-C8-O10-H22 176°; C7-C8-C11-F12 -61° | 0.00
- 2: C5-C6-C7-C8 -100°; C6-C7-C8-N9 50°; C7-C8-N9-H20 -48°; C7-C8-O10-H22 157°; C7-C8-C11-F12 -68° | 0.23
- 3: C5-C6-C7-C8 -78°; C6-C7-C8-N9 -174°; C7-C8-N9-H20 175°; C7-C8-O10-H22 179°; C7-C8-C11-F12 -177° | 0.47
- 4: C5-C6-C7-C8 -89°; C6-C7-C8-N9 68°; C7-C8-N9-H20 63°; C7-C8-O10-H22 63°; C7-C8-C11-F12 -64° | 0.86
- 5: C5-C6-C7-C8 -83°; C6-C7-C8-N9 176°; C7-C8-N9-H20 -170°; C7-C8-O10-H22 -65°; C7-C8-C11-F12 76° | 1.17

C#C[C@H](Cl)[C@H](C)c1cnncc1OC

- 1: C2-C3-C5-C6 58°; C3-C5-C7-C8 104°; C11-C12-O13-C14 1° | 0.00
- 2: C2-C3-C5-C6 -61°; C3-C5-C7-C8 -123°; C11-C12-O13-C14 0° | 0.47
- 3: C2-C3-C5-C6 -58°; C3-C5-C7-C8 66°; C11-C12-O13-C14 -3° | 1.35
- 4: C2-C3-C5-C6 -177°; C3-C5-C7-C8 83°; C11-C12-O13-C14 -4° | 1.66

C#C[C@H](Cl)[C@@H](C)c1cnncc1OC

- 1: C2-C3-C5-C6 59°; C3-C5-C7-C8 -107°; C11-C12-O13-C14 -2° | 0.00
- 2: C2-C3-C5-C6 -174°; C3-C5-C7-C8 122°; C11-C12-O13-C14 -1° | 0.20
- 3: C2-C3-C5-C6 -62°; C3-C5-C7-C8 -78°; C11-C12-O13-C14 3° | 1.02
- 4: C2-C3-C5-C6 -179°; C3-C5-C7-C8 -69°; C11-C12-O13-C14 1° | 1.14